**Enthalpies of homolysis of NC(=O)c1cccnc1N (calculated, gas phase, 298.15 K, ±0.02 eV)**

| bond | radicals formed | enthalpy of homolysis (eV) |
| --- | --- | --- |
| N-H | [NH]c1ncccc1C(N)=O + hydrogen atom, [H] | 4.100 |
| C-N | amino radical, [NH2] + Nc1ncccc1[C]=O | 4.225 |
| C-C | N[C]=O + Nc1[c]cccn1 | 4.505 |
| C-N | NC(=O)c1[c]nccc1 + amino radical, [NH2] | 4.591 |
| C-H | NC(=O)c1cc[c]nc1N + hydrogen atom, [H] | 4.632 |
| C-H | NC(=O)c1[c]ccnc1N + hydrogen atom, [H] | 4.747 |
| N-H | [NH]C(=O)c1cccnc1N + hydrogen atom, [H] | 4.759 |
| C-H | NC(=O)c1c[c]cnc1N + hydrogen atom, [H] | 4.980 |